Isomers of C6H9N3O2, calculated (isolated molecules, 298.15 K, machine-learned potential, ±2 kJ/mol)

isomer	ΔH relative to the lowest isomer listed (kJ/mol)
CN(CC(N)=O)C(=O)CC#N	0
CN(/C=C/CC#N)C[N+](=O)[O-]	398
CN(/C=C/[N+](=O)[O-])CCC#N	396